Conformers, calculated (gas phase, atoms numbered as in the SMILES, hydrogens last, ±0.004 eV):

CC(C)CN(C=O)Cc1ccncc1

conformer	shape	ΔE (eV)
1	C1-C2-C4-N5 -176°; C2-C4-N5-C6 -103°; C4-N5-C6-O7 177°; C4-N5-C8-C9 -83°; N5-C8-C9-C10 124°	0.000
2	C1-C2-C4-N5 60°; C2-C4-N5-C6 -110°; C4-N5-C6-O7 179°; C4-N5-C8-C9 -89°; N5-C8-C9-C10 -62°	0.001
3	C1-C2-C4-N5 176°; C2-C4-N5-C6 113°; C4-N5-C6-O7 175°; C4-N5-C8-C9 -75°; N5-C8-C9-C10 108°	0.013
4	C1-C2-C4-N5 -178°; C2-C4-N5-C6 80°; C4-N5-C6-O7 -2°; C4-N5-C8-C9 -66°; N5-C8-C9-C10 147°	0.046
5	C1-C2-C4-N5 60°; C2-C4-N5-C6 -103°; C4-N5-C6-O7 5°; C4-N5-C8-C9 -75°; N5-C8-C9-C10 -57°	0.058

CCCN(C)C=O

conformer	shape	ΔE (eV)
1	C1-C2-C3-N4 -61°; C2-C3-N4-C5 -74°; C3-N4-C6-O7 -1°	0.000
2	C1-C2-C3-N4 -180°; C2-C3-N4-C5 -84°; C3-N4-C6-O7 1°	0.006
3	C1-C2-C3-N4 -59°; C2-C3-N4-C5 99°; C3-N4-C6-O7 -180°	0.065

CCCN(C=O)CC(=O)OC

conformer	shape	ΔE (eV)
1	C1-C2-C3-N4 67°; C2-C3-N4-C5 -101°; C3-N4-C5-O6 176°; C3-N4-C7-C8 -102°; N4-C7-C8-O9 16°	0.000
2	C1-C2-C3-N4 -62°; C2-C3-N4-C5 118°; C3-N4-C5-O6 173°; C3-N4-C7-C8 -78°; N4-C7-C8-O9 3°	0.003
3	C1-C2-C3-N4 -180°; C2-C3-N4-C5 -117°; C3-N4-C5-O6 -173°; C3-N4-C7-C8 78°; N4-C7-C8-O9 -3°	0.016
4	C1-C2-C3-N4 180°; C2-C3-N4-C5 104°; C3-N4-C5-O6 -175°; C3-N4-C7-C8 100°; N4-C7-C8-O9 -14°	0.028
5	C1-C2-C3-N4 67°; C2-C3-N4-C5 -102°; C3-N4-C5-O6 179°; C3-N4-C7-C8 -95°; N4-C7-C8-O9 174°	0.052

CCCN(C=O)CC(C)C

conformer	shape	ΔE (eV)
1	C1-C2-C3-N4 179°; C2-C3-N4-C5 86°; C3-N4-C5-O6 3°; C3-N4-C7-C8 -78°; N4-C7-C8-C9 174°	0.000
2	C1-C2-C3-N4 59°; C2-C3-N4-C5 -108°; C3-N4-C5-O6 178°; C3-N4-C7-C8 78°; N4-C7-C8-C9 -176°	0.000
3	C1-C2-C3-N4 61°; C2-C3-N4-C5 79°; C3-N4-C5-O6 0°; C3-N4-C7-C8 -73°; N4-C7-C8-C9 -61°	0.012
4	C1-C2-C3-N4 66°; C2-C3-N4-C5 -94°; C3-N4-C5-O6 180°; C3-N4-C7-C8 -78°; N4-C7-C8-C9 -57°	0.037
5	C1-C2-C3-N4 -179°; C2-C3-N4-C5 -85°; C3-N4-C5-O6 177°; C3-N4-C7-C8 -74°; N4-C7-C8-C9 -58°	0.042

CCCN(C=O)C[C@H]1CO1

conformer	shape	ΔE (eV)
1	C1-C2-C3-N4 -63°; C2-C3-N4-C5 102°; C3-N4-C5-O6 -179°; C3-N4-C7-C8 -90°; N4-C7-C8-C9 -27°	0.000
2	C1-C2-C3-N4 61°; C2-C3-N4-C5 -106°; C3-N4-C5-O6 -178°; C3-N4-C7-C8 81°; N4-C7-C8-C9 -147°	0.004
3	C1-C2-C3-N4 -179°; C2-C3-N4-C5 90°; C3-N4-C5-O6 -176°; C3-N4-C7-C8 79°; N4-C7-C8-C9 -154°	0.023
4	C1-C2-C3-N4 180°; C2-C3-N4-C5 -89°; C3-N4-C5-O6 180°; C3-N4-C7-C8 -98°; N4-C7-C8-C9 -16°	0.052
5	C1-C2-C3-N4 -177°; C2-C3-N4-C5 -101°; C3-N4-C5-O6 179°; C3-N4-C7-C8 96°; N4-C7-C8-C9 97°	0.064

CCCN(C=O)CCC(C)=O

conformer	shape	ΔE (eV)
1	C1-C2-C3-N4 -58°; C2-C3-N4-C5 120°; C3-N4-C5-O6 178°; C3-N4-C7-C8 -60°; N4-C7-C8-C9 -50°	0.000
2	C1-C2-C3-N4 60°; C2-C3-N4-C5 85°; C3-N4-C5-O6 -176°; C3-N4-C7-C8 -113°; N4-C7-C8-C9 68°	0.003
3	C1-C2-C3-N4 64°; C2-C3-N4-C5 -113°; C3-N4-C5-O6 180°; C3-N4-C7-C8 -108°; N4-C7-C8-C9 178°	0.021
4	C1-C2-C3-N4 -63°; C2-C3-N4-C5 107°; C3-N4-C5-O6 179°; C3-N4-C7-C8 -102°; N4-C7-C8-C9 177°	0.031
5	C1-C2-C3-N4 66°; C2-C3-N4-C5 -92°; C3-N4-C5-O6 178°; C3-N4-C7-C8 -83°; N4-C7-C8-C9 -54°	0.039